# Isomers, calculated (gas phase, 298.15 K)

## C9H9NO (±0.5 kcal/mol)

isomer,relative enthalpy (kcal/mol)
C=Cc1ncccc1C(C)=O,0.0
O=Cc1cccnc1C1CC1,9.6
C#Cc1cccnc1CCO,24.7
C#CCc1ncccc1OC,37.6

## C5H5FN2O (±0.4 kcal/mol)

isomer,relative enthalpy (kcal/mol)
O=CCc1c[nH]c(F)n1,0.0
FCOc1cccnn1,21.6
COc1cnnc(F)c1,26.1
F[C@H]1Cc2nnoc2C1,39.5
C=CCc1onnc1F,54.1

## C11H11NO (±0.6 kcal/mol)

isomer,relative enthalpy (kcal/mol)
CCc1ccc2ccc(O)nc2c1,0.0
CCc1ccc2ccc(O)cc2n1,7.3
Cc1ccc2ccc(CO)nc2c1,9.4
COc1ccc2ccc(C)cc2n1,10.8
Cc1ccc2ccc(CO)cc2n1,11.9
CCc1ccc2c(C=O)c[nH]c2c1,12.6
COc1ccc2ccc(C)nc2c1,17.2
Oc1ccc2c(C3CC3)c[nH]c2c1,33.3
C=Cc1cc2ccc(CN)cc2o1,33.6
C=Cc1ccc2cc(CN)oc2c1,34.4
Nc1cc2ccc(C3CC3)cc2o1,38.0
Nc1ccc2cc(C3CC3)oc2c1,38.0

## C16H30N2O2 (±0.9 kcal/mol)

isomer,relative enthalpy (kcal/mol)
CN(CC(=O)OCC[C@H]1CCCCN1)C1CCCCC1,0.0
COC1(N[C@H](C(C)=O)[C@@]2(C)CCCCCN2)CCCC1,9.5
CCOC1([C@H](CC)CC(=O)N[C@H]2CCCNC2)CCC1,12.8
CC(C)(C)[C@]12CCCCC[C@H]1[C@@]1(NN)CCO[C@@]1(C)O2,23.9

## C6H8O4 (±0.2 kcal/mol)

isomer,relative enthalpy (kcal/mol)
C[C@H]1C[C@@H](C(=O)O)C(=O)O1,0.0
C[C@H]1C[C@H](C(=O)O)C(=O)O1,0.6

## C2H7BFN (±0.2 kcal/mol)

isomer,relative enthalpy (kcal/mol)
NCCBF,0.0
NBCCF,3.2